Proton affinities, computed (gas phase, 298.15 K, ±1.8 kJ/mol):

C=CC(=N)CCl

ion formed: atom; proton affinity (kJ/mol)
C=CC(=[NH2+])CCl: N; 922

C=CC(=N)COC(C)=O

C=CC(=[NH2+])COC(C)=O: N; 940

C=CC(C)=N

C=CC(C)=[NH2+]: N; 942

C=CCC(=N)OC

C=CCC(=[NH2+])OC: N; 943
C=CCC(=N)[OH+]C: O; 783